Computed conformers (isolated molecules, atoms numbered as in the SMILES, hydrogens last, ±0.1 kcal/mol):

C=CC/C=N/N:

| conformer | shape | ΔE (kcal/mol) |
| --- | --- | --- |
| 1 | C1-C2-C3-C4 115°; C2-C3-C4-N5 115°; C4-N5-N6-H13 153° | 0.00 |
| 2 | C1-C2-C3-C4 -14°; C2-C3-C4-N5 118°; C4-N5-N6-H13 30° | 0.45 |
| 3 | C1-C2-C3-C4 120°; C2-C3-C4-N5 -123°; C4-N5-N6-H13 -30° | 0.69 |
| 4 | C1-C2-C3-C4 120°; C2-C3-C4-N5 -119°; C4-N5-N6-H13 30° | 0.81 |

14
C=CC/C=N/N conformer 1, 0.00 kcal/mol
C -1.928 1.828 -0.018
C -1.467 0.579 0.000
C -0.375 0.065 -0.893
C 0.836 -0.325 -0.104
N 1.223 -1.538 -0.061
N 2.388 -1.793 0.644
H -1.537 2.560 -0.713
H -2.709 2.150 0.654
H -1.876 -0.133 0.709
H -0.109 0.839 -1.616
H -0.710 -0.815 -1.442
H 1.367 0.461 0.442
H 2.356 -2.738 0.992
H 2.543 -1.141 1.406

14
C=CC/C=N/N conformer 2, 0.45 kcal/mol
C 0.138 -2.036 -0.483
C 0.140 -1.639 0.788
C 0.024 -0.213 1.252
C 0.232 0.792 0.170
N -0.701 1.594 -0.161
N -0.393 2.543 -1.123
H 0.214 -3.082 -0.739
H 0.048 -1.330 -1.298
H 0.219 -2.385 1.571
H -0.959 -0.043 1.694
H 0.757 -0.044 2.046
H 1.206 0.820 -0.328
H 0.313 2.229 -1.780
H -1.239 2.794 -1.609

14
C=CC/C=N/N conformer 3, 0.69 kcal/mol
C -0.336 2.401 -0.857
C -0.755 1.139 -0.914
C 0.160 -0.047 -1.001
C -0.008 -0.973 0.163
N 0.982 -1.263 0.909
N 0.751 -2.181 1.923
H -1.033 3.224 -0.797
H 0.719 2.641 -0.870
H -1.820 0.932 -0.893
H -0.057 -0.599 -1.921
H 1.200 0.272 -1.039
H -1.002 -1.392 0.354
H -0.202 -2.154 2.271
H 1.400 -2.001 2.671

14
C=CC/C=N/N conformer 4, 0.81 kcal/mol
C -2.231 -1.343 0.241
C -1.561 -0.404 -0.423
C -0.698 0.637 0.229
C 0.723 0.546 -0.232
N 1.662 0.314 0.596
N 2.935 0.162 0.069
H -2.834 -2.075 -0.276
H -2.189 -1.403 1.321
H -1.619 -0.377 -1.506
H -1.086 1.629 -0.018
H -0.718 0.526 1.312
H 0.929 0.659 -1.302
H 3.079 0.699 -0.780
H 3.607 0.430 0.769

CC(=O)N(C(=O)c1nsc(Cl)n1)c1c(/C=N/O)noc1O[C@@H](C)Cl:

| conformer | shape | ΔE (kcal/mol) |
| --- | --- | --- |
| 1 | C1-C2-N4-C5 178°; C2-N4-C5-O6 154°; N4-C5-C7-N8 -58°; C2-N4-C13-C14 -78°; C13-C14-C15-N16 9° | 0.00 |
| 2 | C1-C2-N4-C5 170°; C2-N4-C5-O6 173°; N4-C5-C7-N8 110°; C2-N4-C13-C14 99°; C13-C14-C15-N16 1° | 1.04 |
| 3 | C1-C2-N4-C5 24°; C2-N4-C5-O6 -153°; N4-C5-C7-N8 -155°; C2-N4-C13-C14 91°; C13-C14-C15-N16 -7° | 1.10 |
| 4 | C1-C2-N4-C5 9°; C2-N4-C5-O6 12°; N4-C5-C7-N8 -126°; C2-N4-C13-C14 73°; C13-C14-C15-N16 -2° | 1.21 |
| 5 | C1-C2-N4-C5 -12°; C2-N4-C5-O6 -13°; N4-C5-C7-N8 -43°; C2-N4-C13-C14 -65°; C13-C14-C15-N16 164° | 1.98 |

NC[C@@H]1C[C@@H](c2ccccc2)CCC1=O:

| conformer | shape | ΔE (kcal/mol) |
| --- | --- | --- |
| 1 | H16-N1-C2-C3 59°; N1-C2-C3-C4 -173°; C4-C5-C6-C7 64° | 0.00 |
| 2 | H16-N1-C2-C3 62°; N1-C2-C3-C4 -62°; C4-C5-C6-C7 63° | 0.66 |
| 3 | H16-N1-C2-C3 -50°; N1-C2-C3-C4 -166°; C4-C5-C6-C7 63° | 0.82 |
| 4 | H16-N1-C2-C3 169°; N1-C2-C3-C4 -170°; C4-C5-C6-C7 -115° | 0.91 |
| 5 | H16-N1-C2-C3 170°; N1-C2-C3-C4 -170°; C4-C5-C6-C7 51°; hydrogen bond N1-H···O15 2.30 Å | 1.44 |

CN(C(=O)Nc1nn[nH]c1SCS)c1coc(C(F)(F)F)n1:

| conformer | shape | ΔE (kcal/mol) |
| --- | --- | --- |
| 1 | C1-N2-C3-O4 3°; N2-C3-N5-C6 -175°; C3-N5-C6-N7 120°; N9-C10-S11-C12 -93°; C10-S11-C12-S13 50°; hydrogen bond N5-H···N22 1.91 Å | 0.00 |
| 2 | C1-N2-C3-O4 -178°; N2-C3-N5-C6 172°; C3-N5-C6-N7 -117°; N9-C10-S11-C12 97°; C10-S11-C12-S13 -42° | 0.09 |
| 3 | C1-N2-C3-O4 3°; N2-C3-N5-C6 -175°; C3-N5-C6-N7 125°; N9-C10-S11-C12 -85°; C10-S11-C12-S13 67°; hydrogen bond N5-H···N22 1.91 Å | 0.19 |
| 4 | C1-N2-C3-O4 1°; N2-C3-N5-C6 -173°; C3-N5-C6-N7 124°; N9-C10-S11-C12 -85°; C10-S11-C12-S13 67°; hydrogen bond N5-H···N22 1.90 Å | 0.21 |

O=C(O)CC(=O)CC1CCC1:

| conformer | shape | ΔE (kcal/mol) |
| --- | --- | --- |
| 1 | O1-C2-O3-H12 -179°; O1-C2-C4-C5 180°; C2-C4-C5-O6 -1°; C4-C5-C7-C8 -177°; C5-C7-C8-C9 70°; hydrogen bond O3-H···O6 1.72 Å | 0.00 |
| 2 | O1-C2-O3-H12 174°; O1-C2-C4-C5 -155°; C2-C4-C5-O6 -29°; C4-C5-C7-C8 -80°; C5-C7-C8-C9 -169°; hydrogen bond O3-H···O6 1.75 Å | 0.03 |
| 3 | O1-C2-O3-H12 0°; O1-C2-C4-C5 -9°; C2-C4-C5-O6 -104°; C4-C5-C7-C8 -168°; C5-C7-C8-C9 68° | 0.30 |
| 4 | O1-C2-O3-H12 -178°; O1-C2-C4-C5 174°; C2-C4-C5-O6 6°; C4-C5-C7-C8 -119°; C5-C7-C8-C9 174°; hydrogen bond O3-H···O6 1.72 Å | 0.53 |
| 5 | O1-C2-O3-H12 0°; O1-C2-C4-C5 6°; C2-C4-C5-O6 108°; C4-C5-C7-C8 -176°; C5-C7-C8-C9 175° | 0.55 |

CC(=O)NC1=CCCC1:

| conformer | shape | ΔE (kcal/mol) |
| --- | --- | --- |
| 1 | C1-C2-N4-C5 -177°; C2-N4-C5-C6 -1° | 0.00 |
| 2 | C1-C2-N4-C5 176°; C2-N4-C5-C6 -172° | 1.07 |
| 3 | C1-C2-N4-C5 0°; C2-N4-C5-C6 1° | 1.97 |
| 4 | C1-C2-N4-C5 2°; C2-N4-C5-C6 174° | 3.51 |